**Bond dissociation enthalpies of OC1CCCC2CCC12, computed (isolated molecules, 298.15 K, from a machine-learned potential, ±0.5 kcal/mol)**

bond: radicals formed, bond dissociation enthalpy (kcal/mol)
- O-H: [O]C1CCCC2CCC12 + [H], 105.1
- C-H: OC1CCCC2[CH]CC12 + [H], 101.8
- C-H: OC1CCCC2C[CH]C12 + [H], 100.9
- C-H: OC1[CH]CCC2CCC12 + [H], 99.7
- C-H: OC1C[CH]CC2CCC12 + [H], 99.1
- C-H: OC1CCCC2CC[C]12 + [H], 98.4
- C-H: OC1CCC[C]2CCC21 + [H], 97.9
- C-H: OC1CC[CH]C2CCC12 + [H], 96.8
- C-O: [OH] + [CH]1CCCC2CCC12, 93.5
- C-H: O[C]1CCCC2CCC12 + [H], 92.2